**Conformers (computed, isolated molecules, atoms numbered as in the SMILES, hydrogens last, from a machine-learned potential, ±0.004 eV)**

CS(=O)(=O)/C(C(=O)O)=C(\OC(=O)N1C[C@@H](CO)CS1)c1c[nH]nn1

{"conformer": "1", "shape": "C1-S2-C5-C6 81°; S2-C5-C6-O7 125°; C5-C6-O8-H28 175°; C5-C9-O10-C11 60°; C9-O10-C11-O12 13°", "delta_e_ev": 0.000}
{"conformer": "2", "shape": "C1-S2-C5-C6 107°; S2-C5-C6-O7 110°; C5-C6-O8-H28 178°; C5-C9-O10-C11 -98°; C9-O10-C11-O12 -16°", "delta_e_ev": 0.072}
{"conformer": "3", "shape": "C1-S2-C5-C6 101°; S2-C5-C6-O7 123°; C5-C6-O8-H28 175°; C5-C9-O10-C11 -115°; C9-O10-C11-O12 -4°", "delta_e_ev": 0.075}
{"conformer": "4", "shape": "C1-S2-C5-C6 -82°; S2-C5-C6-O7 -126°; C5-C6-O8-H28 -175°; C5-C9-O10-C11 -62°; C9-O10-C11-O12 -13°", "delta_e_ev": 0.078}
{"conformer": "5", "shape": "C1-S2-C5-C6 86°; S2-C5-C6-O7 109°; C5-C6-O8-H28 177°; C5-C9-O10-C11 70°; C9-O10-C11-O12 14°", "delta_e_ev": 0.116}

CS(=O)(=O)[C@@H](C(=O)O)N(CCl)[C@@H]1CCN[C@H]1CCO

{"conformer": "1", "shape": "C1-S2-C5-C6 176°; S2-C5-C6-O7 136°; C5-C6-O8-H24 12°; S2-C5-N9-C10 -62°; C5-N9-C10-Cl11 112°; hydrogen bond O8-H···O3 1.83 Å", "delta_e_ev": 0.000}
{"conformer": "2", "shape": "C1-S2-C5-C6 -178°; S2-C5-C6-O7 132°; C5-C6-O8-H24 12°; S2-C5-N9-C10 -72°; C5-N9-C10-Cl11 129°; hydrogen bond O8-H···O4 1.87 Å", "delta_e_ev": 0.075}
{"conformer": "3", "shape": "C1-S2-C5-C6 178°; S2-C5-C6-O7 135°; C5-C6-O8-H24 11°; S2-C5-N9-C10 -74°; C5-N9-C10-Cl11 128°; hydrogen bond O8-H···O3 1.87 Å; hydrogen bond N15-H···O19 2.17 Å", "delta_e_ev": 0.086}
{"conformer": "4", "shape": "C1-S2-C5-C6 161°; S2-C5-C6-O7 77°; C5-C6-O8-H24 177°; S2-C5-N9-C10 124°; C5-N9-C10-Cl11 -94°; hydrogen bond O19-H···N15 2.03 Å", "delta_e_ev": 0.100}
{"conformer": "5", "shape": "C1-S2-C5-C6 170°; S2-C5-C6-O7 142°; C5-C6-O8-H24 10°; S2-C5-N9-C10 121°; C5-N9-C10-Cl11 -85°; hydrogen bond O8-H···O4 1.78 Å", "delta_e_ev": 0.122}

CS(=O)(=O)[C@@H](C(=O)O)N(CCl)[C@H]1CCN[C@@H]1CCO

{"conformer": "1", "shape": "C1-S2-C5-C6 -59°; S2-C5-C6-O7 139°; C5-C6-O8-H24 7°; S2-C5-N9-C10 -78°; C5-N9-C10-Cl11 104°; hydrogen bond O8-H···O3 1.80 Å; hydrogen bond O19-H···O4 2.00 Å", "delta_e_ev": 0.000}
{"conformer": "2", "shape": "C1-S2-C5-C6 49°; S2-C5-C6-O7 16°; C5-C6-O8-H24 -158°; S2-C5-N9-C10 98°; C5-N9-C10-Cl11 83°; hydrogen bond O8-H···O19 1.86 Å", "delta_e_ev": 0.040}
{"conformer": "3", "shape": "C1-S2-C5-C6 -78°; S2-C5-C6-O7 76°; C5-C6-O8-H24 175°; S2-C5-N9-C10 -151°; C5-N9-C10-Cl11 -69°; hydrogen bond O19-H···N15 1.99 Å", "delta_e_ev": 0.084}
{"conformer": "4", "shape": "C1-S2-C5-C6 179°; S2-C5-C6-O7 134°; C5-C6-O8-H24 11°; S2-C5-N9-C10 -71°; C5-N9-C10-Cl11 117°; hydrogen bond O8-H···O4 1.86 Å", "delta_e_ev": 0.096}
{"conformer": "5", "shape": "C1-S2-C5-C6 76°; S2-C5-C6-O7 120°; C5-C6-O8-H24 179°; S2-C5-N9-C10 96°; C5-N9-C10-Cl11 86°", "delta_e_ev": 0.099}

CS(=O)(=O)[C@@](/C=N/O)(COC(=O)O)Sc1nn[nH]n1

{"conformer": "1", "shape": "C1-S2-C5-C6 162°; S2-C5-C6-N7 115°; C6-N7-O8-H24 179°; S2-C5-C9-O10 63°; C5-C9-O10-C11 179°", "delta_e_ev": 0.000}
{"conformer": "2", "shape": "C1-S2-C5-C6 78°; S2-C5-C6-N7 -115°; C6-N7-O8-H24 179°; S2-C5-C9-O10 -65°; C5-C9-O10-C11 167°", "delta_e_ev": 0.028}
{"conformer": "3", "shape": "C1-S2-C5-C6 67°; S2-C5-C6-N7 102°; C6-N7-O8-H24 -180°; S2-C5-C9-O10 177°; C5-C9-O10-C11 -177°", "delta_e_ev": 0.141}

CS(=O)(=O)[C@@H](CCCC[C@@]1(N)CCSC1)[C@@H]1CSCC[C@H]1Cl

{"conformer": "1", "shape": "C1-S2-C5-C6 167°; S2-C5-C6-C7 -163°; C5-C6-C7-C8 54°; C6-C7-C8-C9 54°; C7-C8-C9-C10 64°; C5 on C16 equatorial; Cl22 on C21 equatorial", "delta_e_ev": 0.000}
{"conformer": "2", "shape": "C1-S2-C5-C6 -64°; S2-C5-C6-C7 -157°; C5-C6-C7-C8 56°; C6-C7-C8-C9 54°; C7-C8-C9-C10 178°; C5 on C16 equatorial; Cl22 on C21 equatorial", "delta_e_ev": 0.099}
{"conformer": "3", "shape": "C1-S2-C5-C6 64°; S2-C5-C6-C7 -105°; C5-C6-C7-C8 -58°; C6-C7-C8-C9 -53°; C7-C8-C9-C10 -169°; C5 on C16 equatorial; Cl22 on C21 equatorial", "delta_e_ev": 0.118}
{"conformer": "4", "shape": "C1-S2-C5-C6 66°; S2-C5-C6-C7 176°; C5-C6-C7-C8 53°; C6-C7-C8-C9 177°; C7-C8-C9-C10 170°; C5 on C16 equatorial; Cl22 on C21 equatorial", "delta_e_ev": 0.146}
{"conformer": "5", "shape": "C1-S2-C5-C6 65°; S2-C5-C6-C7 176°; C5-C6-C7-C8 170°; C6-C7-C8-C9 178°; C7-C8-C9-C10 -175°; C5 on C16 equatorial; Cl22 on C21 equatorial", "delta_e_ev": 0.155}

CS(=O)(=O)[C@@H](CCCC[C@@]1(N)CCSC1)[C@H]1CSCC[C@@H]1Cl

{"conformer": "1", "shape": "C1-S2-C5-C6 92°; S2-C5-C6-C7 -66°; C5-C6-C7-C8 -60°; C6-C7-C8-C9 -178°; C7-C8-C9-C10 -171°; C5 on C16 equatorial; Cl22 on C21 equatorial", "delta_e_ev": 0.000}
{"conformer": "2", "shape": "C1-S2-C5-C6 87°; S2-C5-C6-C7 -71°; C5-C6-C7-C8 -157°; C6-C7-C8-C9 98°; C7-C8-C9-C10 -63°; C5 on C16 equatorial; Cl22 on C21 equatorial", "delta_e_ev": 0.003}
{"conformer": "3", "shape": "C1-S2-C5-C6 71°; S2-C5-C6-C7 175°; C5-C6-C7-C8 57°; C6-C7-C8-C9 178°; C7-C8-C9-C10 61°", "delta_e_ev": 0.055}
{"conformer": "4", "shape": "C1-S2-C5-C6 -39°; S2-C5-C6-C7 -66°; C5-C6-C7-C8 176°; C6-C7-C8-C9 170°; C7-C8-C9-C10 62°; C5 on C16 equatorial; Cl22 on C21 equatorial", "delta_e_ev": 0.101}
{"conformer": "5", "shape": "C1-S2-C5-C6 86°; S2-C5-C6-C7 -162°; C5-C6-C7-C8 57°; C6-C7-C8-C9 64°; C7-C8-C9-C10 -162°; C5 on C16 equatorial; Cl22 on C21 equatorial", "delta_e_ev": 0.109}